Bond dissociation enthalpy by substituent (computed, gas phase, 298.15 K, ±0.02 eV)

substituent	molecule	product	bond dissociation enthalpy (eV)
vinyl	C=CCOCC=O	C=C[CH]OCC=O + [H]	3.534
acetyl	CC(=O)COCC=O	CC(=O)[CH]OCC=O + [H]	3.640
2-thienyl	O=CCOCc1cccs1	O=CCO[CH]c1cccs1 + [H]	3.641
phenyl	O=CCOCc1ccccc1	O=CCO[CH]c1ccccc1 + [H]	3.665
silyl	O=CCOC[SiH3]	O=CCO[CH][SiH3] + [H]	3.939
methylthio	CSCOCC=O	CS[CH]OCC=O + [H]	4.063
ethyl	CCCOCC=O	CC[CH]OCC=O + [H]	4.159
propargyl	C#CCCOCC=O	C#CC[CH]OCC=O + [H]	4.194

substituent	molecule	product	bond dissociation enthalpy (eV)
tert-butyl	CC(C)(C)CN=C=N	CC(C)(C)CN=C=[N] + [H]	3.826
hydroxy	N=C=NCO	[N]=C=NCO + [H]	3.846
4-nitrophenyl	N=C=NCc1ccc([N+](=O)[O-])cc1	[N]=C=NCc1ccc([N+](=O)[O-])cc1 + [H]	3.880
methoxymethyl	COCCN=C=N	COCCN=C=[N] + [H]	3.891
benzyl	N=C=NCCc1ccccc1	[N]=C=NCCc1ccccc1 + [H]	3.904
fluoromethyl	N=C=NCCF	[N]=C=NCCF + [H]	3.914
trifluoromethoxy	N=C=NCOC(F)(F)F	[N]=C=NCOC(F)(F)F + [H]	3.957
carboxy	N=C=NCC(=O)O	[N]=C=NCC(=O)O + [H]	3.998

substituent	molecule	product	bond dissociation enthalpy (eV)
methyl	Cc1ccc(N)nn1	Cc1[c]cc(N)nn1 + [H]	4.799
ethyl	CCc1ccc(N)nn1	CCc1[c]cc(N)nn1 + [H]	4.799
cyclopropyl	Nc1ccc(C2CC2)nn1	Nc1c[c]c(C2CC2)nn1 + [H]	4.816
aminomethyl	NCc1ccc(N)nn1	NCc1[c]cc(N)nn1 + [H]	4.823
benzyl	Nc1ccc(Cc2ccccc2)nn1	Nc1c[c]c(Cc2ccccc2)nn1 + [H]	4.826
mercapto	Nc1ccc(S)nn1	Nc1c[c]c(S)nn1 + [H]	4.839
bromo	Nc1ccc(Br)nn1	Nc1c[c]c(Br)nn1 + [H]	4.883
chloro	Nc1ccc(Cl)nn1	Nc1c[c]c(Cl)nn1 + [H]	4.890